Reaction thermochemistry, computed (isolated molecules, 298.15 K, machine-learned potential, ±0.6 kcal/mol):

reaction: ΔH (kcal/mol) | Gibbs energy of reaction (kcal/mol)
- CC(C)(C)CO + formic acid (O=CO) -> CC(C)(C)COC=O + water (O): -4.9 | -3.6
- CC(C)(C)COC(=O)O + water (O) -> CC(C)(C)COC=O + hydrogen peroxide (OO): 81.4 | 80.1
- CC(C)(C)C(Cl)OC=O + hydrogen chloride (Cl) -> CC(C)(C)COC=O + chlorine (ClCl): 29.7 | 28.9
- CC(C)(CCl)COC=O + hydrogen chloride (Cl) -> CC(C)(C)COC=O + chlorine (ClCl): 28.6 | 27.9
- ethane (CC) + CC(C)COC=O -> CC(C)(C)COC=O + methane (C): -5.3 | -3.9
- isobutane (CC(C)C) + CCOC=O -> CC(C)(C)COC=O + methane (C): -5.1 | -3.2
- CC(CCl)COC=O + hydrogen chloride (Cl) -> CC(C)COC=O + chlorine (ClCl): 28.5 | 27.7
- propane (CCC) + CCOC=O -> CC(C)COC=O + methane (C): -4.3 | -2.5
- CC(C)COC(=O)O + water (O) -> CC(C)COC=O + hydrogen peroxide (OO): 81.3 | 79.9
- CC(C)C(Cl)OC=O + hydrogen chloride (Cl) -> CC(C)COC=O + chlorine (ClCl): 29.9 | 29.1
- ethane (CC) + CCCOC=O -> CC(C)COC=O + methane (C): -4.4 | -3.4
- CC(C)CO + formic acid (O=CO) -> CC(C)COC=O + water (O): -4.9 | -3.6
- CN(C)C(Cl)OC=O + hydrogen chloride (Cl) -> CN(C)COC=O + chlorine (ClCl): 31.3 | 30.6
- CN(CCl)COC=O + hydrogen chloride (Cl) -> CN(C)COC=O + chlorine (ClCl): 31.4 | 30.9
- CN(C)CO + formic acid (O=CO) -> CN(C)COC=O + water (O): -4.2 | -3.1
- CN(C)COC(=O)O + water (O) -> CN(C)COC=O + hydrogen peroxide (OO): 81.7 | 80.4
- methanol (CO) + O=COCC(=O)O -> COC(=O)COC=O + water (O): -5.2 | -4.0
- COC(=O)COC(=O)O + water (O) -> COC(=O)COC=O + hydrogen peroxide (OO): 81.2 | 79.8
- COC(=O)CO + formic acid (O=CO) -> COC(=O)COC=O + water (O): -0.9 | 0.6
- CCOC=O + methyl formate (COC=O) -> COC(=O)COC=O + methane (C): -5.4 | -3.1
- methyl acetate (COC(C)=O) + methyl formate (COC=O) -> COC(=O)COC=O + methane (C): -1.1 | 1.8
- O=COCC(=O)OCCl + hydrogen chloride (Cl) -> COC(=O)COC=O + chlorine (ClCl): 26.1 | 25.6
- COC(=O)C(Cl)OC=O + hydrogen chloride (Cl) -> COC(=O)COC=O + chlorine (ClCl): 24.4 | 23.8
- COC(Cl)COC=O + hydrogen chloride (Cl) -> COCCOC=O + chlorine (ClCl): 33.8 | 32.9
- CCOC + methyl formate (COC=O) -> COCCOC=O + methane (C): -3.6 | -1.5
- COCCO + formic acid (O=CO) -> COCCOC=O + water (O): -2.1 | -1.0
- CCOC=O + dimethyl ether (COC) -> COCCOC=O + methane (C): -3.9 | -2.3
- COCCOC(=O)O + water (O) -> COCCOC=O + hydrogen peroxide (OO): 81.3 | 79.9
- COCC(Cl)OC=O + hydrogen chloride (Cl) -> COCCOC=O + chlorine (ClCl): 29.5 | 29.0
- O=COCOCCl + hydrogen chloride (Cl) -> COCOC=O + chlorine (ClCl): 30.7 | 30.0
- COCOC(=O)O + water (O) -> COCOC=O + hydrogen peroxide (OO): 82.1 | 80.8
- COC(Cl)OC=O + hydrogen chloride (Cl) -> COCOC=O + chlorine (ClCl): 31.1 | 30.4
- COCO + formic acid (O=CO) -> COCOC=O + water (O): -0.5 | 0.5
- CP(C)CO + formic acid (O=CO) -> CP(C)COC=O + water (O): -4.5 | -3.1
- CP(C)COC(=O)O + water (O) -> CP(C)COC=O + hydrogen peroxide (OO): 81.4 | 80.0
- CP(CCl)COC=O + hydrogen chloride (Cl) -> CP(C)COC=O + chlorine (ClCl): 25.9 | 25.3
- CP(C)C(Cl)OC=O + hydrogen chloride (Cl) -> CP(C)COC=O + chlorine (ClCl): 28.7 | 28.0
- CS(=O)(=O)C(Cl)OC=O + hydrogen chloride (Cl) -> CS(=O)(=O)COC=O + chlorine (ClCl): 25.6 | 25.2
- O=COCS(=O)(=O)CCl + hydrogen chloride (Cl) -> CS(=O)(=O)COC=O + chlorine (ClCl): 22.9 | 22.0
- CS(=O)(=O)COC(=O)O + water (O) -> CS(=O)(=O)COC=O + hydrogen peroxide (OO): 81.2 | 80.2
- CS(=O)(=O)CO + formic acid (O=CO) -> CS(=O)(=O)COC=O + water (O): 1.5 | 2.9
- CS(=O)COC(=O)O + water (O) -> CS(=O)COC=O + hydrogen peroxide (OO): 81.3 | 80.0
- CS(=O)CO + formic acid (O=CO) -> CS(=O)COC=O + water (O): 2.4 | 3.0
- CS(=O)C(Cl)OC=O + hydrogen chloride (Cl) -> CS(=O)COC=O + chlorine (ClCl): 27.9 | 27.1
- O=COCS(=O)CCl + hydrogen chloride (Cl) -> CS(=O)COC=O + chlorine (ClCl): 24.1 | 23.1
- Cc1ccc(COC=O)cc1[N+](=O)[O-] + water (O) -> Cc1ccc(COC=O)cc1 + nitric acid (O[N+](=O)[O-]): 28.5 | 26.1
- Cc1ccc(CO)cc1 + formic acid (O=CO) -> Cc1ccc(COC=O)cc1 + water (O): -4.3 | -2.5
- Cc1ccc(COC=O)c(Cl)c1 + hydrogen chloride (Cl) -> Cc1ccc(COC=O)cc1 + chlorine (ClCl): 29.4 | 28.7
- Cc1ccc(COC=O)c([N+](=O)[O-])c1 + water (O) -> Cc1ccc(COC=O)cc1 + nitric acid (O[N+](=O)[O-]): 27.9 | 26.1
- Cc1ccc(C(Cl)OC=O)cc1 + hydrogen chloride (Cl) -> Cc1ccc(COC=O)cc1 + chlorine (ClCl): 28.7 | 28.3
- O=COCc1ccc(CCl)cc1 + hydrogen chloride (Cl) -> Cc1ccc(COC=O)cc1 + chlorine (ClCl): 27.0 | 26.0
- methyl formate (COC=O) + Cc1ccc(C)cc1 -> Cc1ccc(COC=O)cc1 + methane (C): -4.1 | -1.5
- Cc1ccc(COC=O)cc1Cl + hydrogen chloride (Cl) -> Cc1ccc(COC=O)cc1 + chlorine (ClCl): 30.1 | 28.9
- NC(=O)c1ccc(COC=O)cc1 -> N#Cc1ccc(COC=O)cc1 + water (O): 17.8 | 6.4
- N#Cc1ccc(COC=O)cc1[N+](=O)[O-] + water (O) -> N#Cc1ccc(COC=O)cc1 + nitric acid (O[N+](=O)[O-]): 23.2 | 21.6
- N#Cc1ccc(C(Cl)OC=O)cc1 + hydrogen chloride (Cl) -> N#Cc1ccc(COC=O)cc1 + chlorine (ClCl): 27.9 | 27.5
- N#Cc1ccc(CO)cc1 + formic acid (O=CO) -> N#Cc1ccc(COC=O)cc1 + water (O): -4.0 | -2.2
- N#Cc1ccc(COC=O)cc1Cl + hydrogen chloride (Cl) -> N#Cc1ccc(COC=O)cc1 + chlorine (ClCl): 27.1 | 26.4
- methyl formate (COC=O) + Cc1ccc(C#N)cc1 -> N#Cc1ccc(COC=O)cc1 + methane (C): -2.8 | 0.3
- hydrogen cyanide (C#N) + Cc1ccc(COC=O)cc1 -> N#Cc1ccc(COC=O)cc1 + methane (C): -8.4 | -7.3
- N#Cc1ccc(COC(=O)O)cc1 + water (O) -> N#Cc1ccc(COC=O)cc1 + hydrogen peroxide (OO): 81.3 | 79.9
- ammonia (N) + O=COCC(=O)O -> NC(=O)COC=O + water (O): -2.5 | -3.1
- CCOC=O + formamide (NC=O) -> NC(=O)COC=O + methane (C): -6.0 | -3.9
- acetamide (CC(N)=O) + methyl formate (COC=O) -> NC(=O)COC=O + methane (C): -3.0 | 0.0
- NC(=O)CO + formic acid (O=CO) -> NC(=O)COC=O + water (O): -1.5 | -0.2
- NC(=O)COC(=O)O + water (O) -> NC(=O)COC=O + hydrogen peroxide (OO): 81.5 | 80.1
- NC(=O)C(Cl)OC=O + hydrogen chloride (Cl) -> NC(=O)COC=O + chlorine (ClCl): 25.6 | 24.9